# Computed geometry (isolated molecules, Å, at the energy minimum)

10
C4H4F2
H -2.79 -0.27 -0.24
F 2.43 0.28 0.68
F 1.96 -1.54 -0.43
C -2.06 0.46 0.10
H 0.86 0.69 -1.47
C -0.81 0.35 -0.25
H -2.40 1.28 0.71
H 0.94 -0.95 1.18
C 1.41 -0.53 0.29
C 0.46 0.24 -0.57
SMILES: C=C=CC(F)F